# Reaction thermochemistry (computed, isolated molecules, 298.15 K, ±3 kJ/mol)

reaction                                                                      reaction enthalpy (kJ/mol)
Brc1ccc(Cc2ccccc2)o1 + C -> Cc1ccc(Br)o1 + Cc1ccccc1                          7.2
Brc1ccc(Cc2ccccc2)o1 + Cl -> Clc1ccc(Cc2ccccc2)o1 + Br                        0.7
Brc1ccc(Cc2ccccc2)o1 + ClCl -> Clc1cc(Cc2ccccc2)oc1Br + Cl                    -111.1
Brc1ccc(Cc2ccccc2)o1 + O[N+](=O)[O-] -> O=[N+]([O-])c1cc(Cc2ccccc2)oc1Br + O  -108.5